Relaxed molecules: calculated positions (Å); atoms in no particular order

H1: at (2.436, 1.610, 0.116)
H2: at (0.463, 1.549, 1.663)
N3: at (-1.550, -0.837, 0.405)
N4: at (0.314, -0.456, -1.042)
C5: at (-1.062, 0.099, 1.232)
C6: at (-0.819, -1.045, -0.683)
N7: at (1.911, 1.117, -0.579)
C8: at (0.772, 0.472, -0.204)
H9: at (2.425, 0.695, -1.331)
C10: at (0.096, 0.796, 0.985)
H11: at (-1.639, 0.286, 2.128)
O12: at (-1.266, -1.973, -1.540)
H13: at (-2.081, -2.312, -1.154)

Bonds of each atom but hydrogen, with their lengths:
N3: C5 1.341, C6 1.327
N4: C6 1.326, C8 1.332
C5: N3 1.341, C10 1.374, H11 1.082
C6: N3 1.327, N4 1.326, O12 1.340
N7: H1 1.001, C8 1.362, H9 1.004
C8: N4 1.332, N7 1.362, C10 1.406
C10: H2 1.078, C5 1.374, C8 1.406
O12: C6 1.340, H13 0.963

Aromatic bonds: N3:C5, N3:C6, N4:C6, N4:C8, C5:C10, C8:C10

SMILES: Nc1ccnc(O)n1

Atoms in the order of the SMILES: N7, C8, C10, C5, N3, C6, O12, N4

C1: at (0.628, -2.796, 3.990)
H2: at (0.199, 3.509, -2.218)
H3: at (0.650, 1.466, 2.089)
C4: at (0.365, -0.088, 0.638)
H5: at (-2.110, 2.506, -2.641)
C6: at (0.357, -2.335, 1.527)
C7: at (0.263, -1.469, 0.447)
C8: at (0.274, 0.811, -0.472)
C9: at (0.660, -0.476, 3.005)
O10: at (-1.301, 2.847, -4.567)
C11: at (0.556, -1.855, 2.821)
H12: at (0.114, -1.854, -0.551)
H13: at (-2.333, 0.986, -4.627)
C14: at (0.211, 1.573, -1.408)
C15: at (-1.233, 2.312, -3.248)
H16: at (0.280, -3.402, 1.360)
C17: at (0.566, 0.399, 1.933)
H18: at (0.822, -0.084, 4.000)
H19: at (-0.501, 0.881, -4.744)
H20: at (0.890, 2.283, -3.271)
C21: at (0.093, 2.475, -2.551)
H22: at (0.992, -3.775, 3.685)
H23: at (-0.357, -2.933, 4.438)
C24: at (-1.371, 1.425, -4.396)
H25: at (1.291, -2.409, 4.764)

Bonds of each atom but hydrogen, with their lengths:
C1: C11 1.502, H22 1.088, H23 1.091, H25 1.090
C4: C7 1.398, C8 1.431, C17 1.398
C6: C7 1.388, C11 1.394, H16 1.083
C7: C4 1.398, C6 1.388, H12 1.080
C8: C4 1.431, C14 1.209
C9: C11 1.395, C17 1.387, H18 1.082
O10: C15 1.425, C24 1.434
C11: C1 1.502, C6 1.394, C9 1.395
C14: C8 1.209, C21 1.461
C15: H5 1.084, O10 1.425, C21 1.507, C24 1.457
C17: H3 1.082, C4 1.398, C9 1.387
C21: H2 1.091, C14 1.461, C15 1.507, H20 1.091
C24: O10 1.434, H13 1.082, C15 1.457, H19 1.083

Triple bond: C8#C14
Aromatic bonds: C4:C7, C4:C17, C6:C7, C6:C11, C9:C11, C9:C17

SMILES: Cc1ccc(C#CC[C@@H]2CO2)cc1

Atoms in the order of the SMILES: C1, C11, C9, C17, C4, C8, C14, C21, C15, C24, O10, C7, C6